Calculated forces (±0.00018 hartree/bohr), one bond to hydrogen stretched or pressed. Atoms in the order of the SMILES, hydrogens last

molecule,bond,relaxed length (bohr),length (bohr),"force on H, away from its neighbour (hartree/bohr)",energy above the relaxed shape (hartree)
C[Si](C)(C)[C@@H]1[C@@H]2C[C@@H]21,C7–H21,2.053,2.261,-0.0515,0.0060
COc1ccc([SiH2]OCC(F)(F)F)cc1,C5–H20,2.047,2.661,-0.0910,0.0377
C/N=C(\CO)C(F)F,C1–H10,2.055,2.260,-0.0516,0.0058
C/C(Cl)=C\c1ccc(F)cc1,C1–H13,2.058,1.811,0.1243,0.0135
C#CCOC(F)(F)F,C3–H10,2.057,1.809,0.1257,0.0137
COC[C@@H]1N[C@@H]1[N+](=O)[O-],C1–H10,2.050,1.805,0.1273,0.0138
CC(=O)/C=C\[C@@H]1C[C@H]1c1cccs1,C1–H16,2.061,1.813,0.1238,0.0135
CC(=O)N[C@@H]1C(=O)NC(=O)[C@H]1CF,C1–H14,2.051,1.886,0.0744,0.0056